## Computed bond dissociation enthalpy by substituent (gas phase, 298.15 K, ±0.02 eV)

substituent      molecule                           product                                  bond dissociation enthalpy (eV)
nitro            O=C(NC[N+](=O)[O-])NC[N+](=O)[O-]  O=[C]NC[N+](=O)[O-] + [NH]C[N+](=O)[O-]  4.222
methyl           CCNC(=O)NC[N+](=O)[O-]             CC[NH] + O=[C]NC[N+](=O)[O-]             4.259
ethyl            CCCNC(=O)NC[N+](=O)[O-]            CCC[NH] + O=[C]NC[N+](=O)[O-]            4.261
trifluoromethyl  O=C(NC[N+](=O)[O-])NCC(F)(F)F      O=[C]NC[N+](=O)[O-] + [NH]CC(F)(F)F      4.266
amino            NCNC(=O)NC[N+](=O)[O-]             [NH]CN + O=[C]NC[N+](=O)[O-]             4.278
methoxycarbonyl  COC(=O)CNC(=O)NC[N+](=O)[O-]       COC(=O)C[NH] + O=[C]NC[N+](=O)[O-]       4.278
aminomethyl      NCCNC(=O)NC[N+](=O)[O-]            [NH]CCN + O=[C]NC[N+](=O)[O-]            4.381
dimethylamino    CN(C)CNC(=O)NC[N+](=O)[O-]         CN(C)C[NH] + O=[C]NC[N+](=O)[O-]         4.398

substituent      molecule              product                       bond dissociation enthalpy (eV)
aminomethyl      COC(=O)CNCCN          COC(=O)C[N]CCN + [H]          4.208
methyl           CCNCC(=O)OC           CC[N]CC(=O)OC + [H]           4.225
formyl           COC(=O)CNCC=O         COC(=O)C[N]CC=O + [H]         4.248
acetyl           COC(=O)CNCC(C)=O      COC(=O)C[N]CC(C)=O + [H]      4.254
trifluoromethyl  COC(=O)CNCC(F)(F)F    COC(=O)C[N]CC(F)(F)F + [H]    4.263
methylsulfonyl   COC(=O)CNCS(C)(=O)=O  COC(=O)C[N]CS(C)(=O)=O + [H]  4.316
bromo            COC(=O)CNCBr          COC(=O)C[N]CBr + [H]          4.390
fluoro           COC(=O)CNCF           COC(=O)C[N]CF + [H]           4.415